**Proton affinities of O=C(O)c1ccc(CO)[nH]1, computed (gas phase, 298.15 K, ±0.5 kcal/mol)**

| ion formed | atom | proton affinity (kcal/mol) |
| --- | --- | --- |
| OCc1ccc(C(O)=[OH+])[nH]1 | O | 207.5 |